Reaction thermochemistry (calculated, gas phase, 298.15 K, from a machine-learned potential, ±0.04 eV)

reaction: ΔH (eV)
C=CCC(CO)CC(=C)C + [H][H] (hydrogen) ⇌ C=CCC(CO)CC(C)C: -1.189
CC(=O)NC1CCCC(NC(C)=O)C1 + ClCl (chlorine) ⇌ CC(=O)NC1CC(Cl)CC(NC(C)=O)C1 + Cl (hydrogen chloride): -1.329
c1ccc(Oc2cnnc3ncoc23)nc1 + ClCl (chlorine) ⇌ Clc1cccnc1Oc1cnnc2ncoc12 + Cl (hydrogen chloride): -1.138